Electron affinities of radicals (computed, isolated molecules, 298.15 K, machine-learned potential, ±0.5 kcal/mol)

radical	anion	electron affinity (kcal/mol)
N#C[CH]NC(=O)OCF	N#C[CH-]NC(=O)OCF	40.0
N#CC[N]C(=O)OCF	N#CC[N-]C(=O)OCF	86.2
CN(C)CC([O])CC(F)(F)F	CN(C)CC([O-])CC(F)(F)F	53.4